**Bond strengths (calculated, isolated molecules, 298.15 K, from a machine-learned potential, ±3 kJ/mol)**

**CC(=O)Nc1cccc(S(=O)(=O)NCO)c1**

bond: radicals formed, bond dissociation enthalpy (kJ/mol)
N-S: CC(=O)Nc1cccc([S](=O)=O)c1 + [NH]CO, 317
C-N: C[C]=O (acetyl radical) + [NH]c1cccc(S(=O)(=O)NCO)c1, 352
C-S: CC(=O)Nc1c[c]ccc1 + O=[S](=O)NCO, 365
C-C: [CH3] (methyl radical) + O=[C]Nc1cccc(S(=O)(=O)NCO)c1, 371
C-N: CC(=O)Nc1cccc(S([NH])(=O)=O)c1 + [CH2]O, 385
C-H: CC(=O)Nc1cccc(S(=O)(=O)N[CH]O)c1 + [H] (hydrogen atom), 396
C-O: [CH2]NS(=O)(=O)c1cccc(NC(C)=O)c1 + [OH] (hydroxyl radical), 398
C-H: [CH2]C(=O)Nc1cccc(S(=O)(=O)NCO)c1 + [H] (hydrogen atom), 405
N-H: CC(=O)[N]c1cccc(S(=O)(=O)NCO)c1 + [H] (hydrogen atom), 410
N-H: CC(=O)Nc1cccc(S(=O)(=O)[N]CO)c1 + [H] (hydrogen atom), 440
O-H: CC(=O)Nc1cccc(S(=O)(=O)NC[O])c1 + [H] (hydrogen atom), 456
C-N: CC([NH])=O + O=S(=O)(NCO)c1c[c]ccc1, 462
C-H: CC(=O)Nc1c[c]cc(S(=O)(=O)NCO)c1 + [H] (hydrogen atom), 473
C-H: CC(=O)Nc1[c]ccc(S(=O)(=O)NCO)c1 + [H] (hydrogen atom), 475
C-H: CC(=O)Nc1[c]c(S(=O)(=O)NCO)ccc1 + [H] (hydrogen atom), 481
C-H: CC(=O)Nc1cc[c]c(S(=O)(=O)NCO)c1 + [H] (hydrogen atom), 482

**CC(=O)Nc1cccc(S(=O)(=O)NCS)c1**

C-S: [CH2]NS(=O)(=O)c1cccc(NC(C)=O)c1 + [SH] (sulfanyl radical), 290
N-S: CC(=O)Nc1cccc([S](=O)=O)c1 + [NH]CS, 304
C-N: CC(=O)Nc1cccc(S([NH])(=O)=O)c1 + [CH2]S, 345
C-N: C[C]=O (acetyl radical) + [NH]c1cccc(S(=O)(=O)NCS)c1, 354
C-S: CC(=O)Nc1c[c]ccc1 + O=[S](=O)NCS, 358
S-H: CC(=O)Nc1cccc(S(=O)(=O)NC[S])c1 + [H] (hydrogen atom), 367
C-C: [CH3] (methyl radical) + O=[C]Nc1cccc(S(=O)(=O)NCS)c1, 371
C-H: CC(=O)Nc1cccc(S(=O)(=O)N[CH]S)c1 + [H] (hydrogen atom), 384
N-H: CC(=O)[N]c1cccc(S(=O)(=O)NCS)c1 + [H] (hydrogen atom), 407
C-H: [CH2]C(=O)Nc1cccc(S(=O)(=O)NCS)c1 + [H] (hydrogen atom), 410
N-H: CC(=O)Nc1cccc(S(=O)(=O)[N]CS)c1 + [H] (hydrogen atom), 428
C-N: CC([NH])=O + O=S(=O)(NCS)c1c[c]ccc1, 459
C-H: CC(=O)Nc1c[c]cc(S(=O)(=O)NCS)c1 + [H] (hydrogen atom), 473
C-H: CC(=O)Nc1[c]c(S(=O)(=O)NCS)ccc1 + [H] (hydrogen atom), 474
C-H: CC(=O)Nc1[c]ccc(S(=O)(=O)NCS)c1 + [H] (hydrogen atom), 475
C-H: CC(=O)Nc1cc[c]c(S(=O)(=O)NCS)c1 + [H] (hydrogen atom), 481

**CC(=O)Nc1cccc(S(=O)(=O)NC[N+](=O)[O-])c1**

C-N: [CH2]NS(=O)(=O)c1cccc(NC(C)=O)c1 + O=[N+][O-], 239
N-S: CC(=O)Nc1cccc([S](=O)=O)c1 + [NH]C[N+](=O)[O-], 308
C-N: C[C]=O (acetyl radical) + [NH]c1cccc(S(=O)(=O)NC[N+](=O)[O-])c1, 354
C-S: CC(=O)Nc1c[c]ccc1 + O=[N+]([O-])CN[S](=O)=O, 365
C-C: [CH3] (methyl radical) + O=[C]Nc1cccc(S(=O)(=O)NC[N+](=O)[O-])c1, 371
C-H: CC(=O)Nc1cccc(S(=O)(=O)N[CH][N+](=O)[O-])c1 + [H] (hydrogen atom), 378
C-N: CC(=O)Nc1cccc(S([NH])(=O)=O)c1 + [CH2][N+](=O)[O-], 379
C-H: [CH2]C(=O)Nc1cccc(S(=O)(=O)NC[N+](=O)[O-])c1 + [H] (hydrogen atom), 411
N-H: CC(=O)[N]c1cccc(S(=O)(=O)NC[N+](=O)[O-])c1 + [H] (hydrogen atom), 412
N-H: CC(=O)Nc1cccc(S(=O)(=O)[N]C[N+](=O)[O-])c1 + [H] (hydrogen atom), 448
C-N: CC([NH])=O + O=[N+]([O-])CNS(=O)(=O)c1c[c]ccc1, 463
C-H: CC(=O)Nc1c[c]cc(S(=O)(=O)NC[N+](=O)[O-])c1 + [H] (hydrogen atom), 472
C-H: CC(=O)Nc1[c]c(S(=O)(=O)NC[N+](=O)[O-])ccc1 + [H] (hydrogen atom), 474
C-H: CC(=O)Nc1[c]ccc(S(=O)(=O)NC[N+](=O)[O-])c1 + [H] (hydrogen atom), 475
C-H: CC(=O)Nc1cc[c]c(S(=O)(=O)NC[N+](=O)[O-])c1 + [H] (hydrogen atom), 484